# Geometry and vibrations (computed, isolated molecules, Å, at the energy minimum)

## CSc1c(Br)c(C(=O)O)cc2c1ccc1nnccc12, C14H9BrN2O2S

Harmonic vibrations (cm^-1): 31, 45, 52, 54, 71, 130, 143, 152, 168, 175, 212, 221, 241, 281, 298, 313, 338, 374, 403, 451, 490, 526, 533, 562, 573, 601, 613, 622, 672, 680, 723, 745, 750, 773, 796, 817, 851, 855, 865, 908, 926, 938, 977, 989, 996, 1012, 1068, 1090, 1115, 1145, 1149, 1191, 1220, 1255, 1262, 1293, 1328, 1350, 1358, 1364, 1412, 1430, 1458, 1473, 1489, 1501, 1523, 1598, 1605, 1620, 1659, 1814, 3045, 3141, 3147, 3197, 3206, 3212, 3221, 3226, 3770
Zero-point energy: 5.510 eV
Entropy at 298.15 K (vibrations below 60 cm^-1 counted as 60): 567.8 J/(mol K)
Rotational constants (GHz): 0.439, 0.173, 0.128

29
CSc1c(Br)c(C(=O)O)cc2c1ccc1nnccc12
C 0.128 0.969 -0.279
H -0.406 1.658 -3.595
H -1.132 -1.868 1.130
C -1.907 -2.010 -1.417
C 0.723 0.791 2.074
H 0.696 2.598 -1.587
C -0.605 -0.931 1.039
C 0.785 1.490 0.874
C 0.170 1.657 -1.542
H -3.002 -3.312 -2.729
C 3.317 2.412 0.453
C -0.193 -1.153 3.451
S 1.650 3.034 0.767
C -0.562 -0.260 -0.189
H 3.345 1.842 -0.472
H 3.658 1.805 1.288
C -1.133 -0.097 -2.582
O -0.246 -2.490 3.254
C 0.005 -0.421 2.166
H -0.429 -2.875 4.121
H -2.033 -2.644 -0.552
H 3.955 3.288 0.358
C -1.205 -0.804 -1.368
N -2.347 -1.666 -3.758
C -2.450 -2.389 -2.625
O -0.341 -0.653 4.532
Br 1.688 1.409 3.566
N -1.696 -0.531 -3.735
C -0.433 1.148 -2.642

## CSc1c(Br)nc(C)nc1CCO, C8H11BrN2OS

Harmonic vibrations (cm^-1): 11, 30, 59, 62, 126, 137, 157, 168, 181, 189, 219, 238, 264, 341, 376, 424, 443, 529, 556, 572, 611, 622, 688, 726, 774, 817, 884, 923, 977, 994, 998, 1044, 1062, 1072, 1085, 1108, 1187, 1221, 1252, 1283, 1345, 1354, 1383, 1403, 1413, 1437, 1440, 1454, 1473, 1484, 1489, 1490, 1509, 1555, 1581, 3026, 3044, 3050, 3054, 3088, 3106, 3131, 3148, 3150, 3169, 3773
Zero-point energy: 5.019 eV
Entropy at 298.15 K (vibrations below 60 cm^-1 counted as 60): 513.5 J/(mol K)
Rotational constants (GHz): 0.772, 0.365, 0.262

24
CSc1c(Br)nc(C)nc1CCO
N 1.358 -1.193 1.621
C 1.558 -1.209 -2.968
S 1.934 0.315 -2.070
N -0.497 0.194 1.121
C -0.406 -0.951 3.254
H -0.104 2.197 -1.322
O -2.962 1.060 0.048
H 2.057 -2.057 -2.507
C -1.981 2.020 -0.284
H -1.086 0.858 -1.853
H -0.997 -1.864 3.172
Br 3.513 -1.734 0.044
H 0.382 -1.127 3.980
C 0.018 0.475 -0.083
C 1.239 -0.080 -0.501
C -0.768 1.408 -0.965
H -2.452 2.722 -0.970
H -2.554 0.514 0.728
H 1.944 -1.067 -3.974
H 0.485 -1.371 -3.012
C 0.188 -0.624 1.922
C 1.858 -0.915 0.433
H -1.059 -0.149 3.584
H -1.665 2.577 0.603

## CSc1c(Br)ncn1[C@@H](C#N)[C@@H](O)C[C@@H](C)CP(C)C, C13H21BrN3OPS

Harmonic vibrations (cm^-1): 17, 21, 29, 50, 64, 83, 87, 98, 112, 122, 130, 141, 146, 160, 175, 183, 195, 206, 214, 234, 249, 265, 280, 291, 310, 324, 354, 374, 396, 432, 435, 466, 490, 502, 520, 536, 612, 657, 686, 692, 717, 734, 741, 790, 811, 828, 834, 868, 871, 902, 936, 968, 969, 973, 983, 986, 1001, 1015, 1065, 1078, 1115, 1138, 1151, 1166, 1184, 1216, 1235, 1247, 1275, 1277, 1293, 1315, 1319, 1334, 1350, 1353, 1370, 1383, 1387, 1412, 1420, 1429, 1435, 1460, 1466, 1471, 1474, 1477, 1480, 1481, 1487, 1490, 1505, 1506, 1528, 2295, 3010, 3016, 3020, 3025, 3027, 3028, 3053, 3056, 3062, 3070, 3080, 3104, 3111, 3114, 3115, 3127, 3128, 3150, 3162, 3256, 3662
Zero-point energy: 8.971 eV
Entropy at 298.15 K (vibrations below 60 cm^-1 counted as 60): 689.6 J/(mol K)
Rotational constants (GHz): 0.344, 0.132, 0.117

41
CSc1c(Br)ncn1[C@@H](C#N)[C@@H](O)C[C@@H](C)CP(C)C
S -2.468 1.122 1.373
H 2.709 0.986 -0.076
H -0.239 0.233 0.066
H 4.346 -0.834 0.287
H 1.859 0.380 1.345
C 1.901 0.326 0.253
N 0.636 2.768 2.634
C -2.238 2.262 0.087
C -2.835 2.223 2.762
C -3.139 2.909 -0.727
C 0.309 2.292 0.072
C -1.246 3.563 -1.397
H 1.515 -3.079 0.433
H -3.695 2.841 2.520
O 0.586 0.829 -1.729
H 0.914 -4.456 -1.537
H 0.586 -1.751 1.109
H 0.153 0.007 -2.002
C 1.105 -2.090 0.208
N -2.531 3.713 -1.637
C 0.680 -3.577 -2.140
C -1.410 -3.277 -0.277
H 1.032 2.913 -0.460
C 3.542 -1.531 0.523
H -0.449 4.032 -1.948
H -1.931 -2.652 0.447
H 3.847 -2.525 0.197
P -0.142 -2.280 -1.141
C 0.478 2.545 1.511
N -1.003 2.718 -0.367
C 0.588 0.833 -0.318
Br -4.992 2.767 -0.619
C 2.238 -1.112 -0.148
H 0.031 -3.871 -2.964
H 2.394 -1.128 -1.232
H 3.423 -1.553 1.607
H -2.142 -3.639 -0.999
H -0.967 -4.130 0.238
H -3.076 1.575 3.601
H -1.968 2.830 3.009
H 1.602 -3.182 -2.566

## CSc1c(Br)ncn1[C@@H](C#N)[C@@H](O)C[C@H](C)CP(C)C, C13H21BrN3OPS

Harmonic vibrations (cm^-1): 15, 21, 29, 35, 51, 78, 87, 99, 111, 130, 138, 142, 152, 161, 172, 181, 191, 200, 222, 228, 247, 264, 284, 287, 307, 339, 350, 357, 402, 424, 448, 480, 499, 506, 515, 562, 601, 655, 669, 690, 712, 717, 734, 789, 797, 827, 838, 858, 890, 898, 935, 964, 967, 973, 981, 996, 1008, 1012, 1053, 1072, 1084, 1130, 1141, 1166, 1201, 1220, 1247, 1252, 1269, 1282, 1286, 1319, 1328, 1338, 1346, 1348, 1379, 1386, 1400, 1405, 1416, 1425, 1439, 1456, 1467, 1469, 1470, 1477, 1482, 1485, 1492, 1496, 1505, 1512, 1528, 2294, 3008, 3014, 3021, 3025, 3026, 3029, 3032, 3054, 3070, 3076, 3078, 3106, 3114, 3114, 3114, 3130, 3140, 3149, 3168, 3251, 3684
Zero-point energy: 8.970 eV
Entropy at 298.15 K (vibrations below 60 cm^-1 counted as 60): 690.8 J/(mol K)
Rotational constants (GHz): 0.387, 0.110, 0.096

41
CSc1c(Br)ncn1[C@@H](C#N)[C@@H](O)C[C@H](C)CP(C)C
C 4.780 -0.854 -0.675
C 3.718 -0.175 -1.223
C -2.191 -1.001 -0.209
H 2.691 -3.223 -0.842
H -2.054 0.805 3.794
C 3.354 2.284 -0.117
H -4.077 1.944 0.613
C -1.045 -0.607 -1.148
H 3.164 3.335 -0.324
H -3.538 0.484 -1.033
H -3.555 2.978 1.940
C 0.356 -0.912 -0.639
H -1.098 0.462 -1.378
O 0.821 0.030 0.305
N 2.725 -1.143 -1.327
C 3.247 -2.300 -0.848
H 4.276 2.183 0.449
H -2.180 -2.093 -0.135
H -0.359 0.959 3.286
H -1.336 2.407 3.540
C -2.053 -0.468 1.223
N 4.490 -2.160 -0.438
C 1.022 -1.982 -2.773
Br 6.440 -0.122 -0.260
H -3.653 -1.092 -1.805
C -3.571 1.951 1.576
C -1.358 1.380 3.181
N 0.705 -2.826 -3.497
H -1.204 -1.135 -2.091
C 1.373 -0.938 -1.802
H 0.242 0.804 0.275
H 0.378 -1.896 -0.159
C -3.514 -0.591 -0.848
H -4.357 -0.844 -0.205
H 1.358 0.035 -2.298
H 2.521 1.849 0.425
H -4.135 1.337 2.280
P -1.842 1.359 1.413
H -1.163 -0.900 1.686
S 3.537 1.473 -1.726
H -2.913 -0.797 1.815

## CSc1c(Br)ncn1[C@@H](C#N)[C@H](O)C[C@@H](C)CP(C)C, C13H21BrN3OPS

Harmonic vibrations (cm^-1): 15, 25, 30, 35, 45, 57, 70, 90, 90, 111, 117, 141, 147, 158, 175, 183, 188, 206, 221, 234, 247, 259, 277, 287, 296, 329, 347, 364, 379, 393, 442, 458, 469, 510, 518, 565, 623, 657, 667, 692, 708, 715, 725, 788, 823, 834, 835, 844, 884, 901, 923, 957, 966, 978, 982, 988, 996, 1012, 1057, 1074, 1092, 1126, 1130, 1149, 1220, 1225, 1240, 1248, 1260, 1272, 1287, 1315, 1321, 1334, 1344, 1353, 1374, 1385, 1386, 1403, 1417, 1422, 1441, 1453, 1464, 1467, 1472, 1477, 1479, 1485, 1487, 1490, 1505, 1512, 1527, 2292, 3006, 3016, 3021, 3022, 3024, 3034, 3050, 3052, 3064, 3075, 3079, 3108, 3109, 3109, 3112, 3127, 3128, 3152, 3156, 3249, 3816
Zero-point energy: 8.956 eV
Entropy at 298.15 K (vibrations below 60 cm^-1 counted as 60): 700.7 J/(mol K)
Rotational constants (GHz): 0.238, 0.186, 0.127

41
CSc1c(Br)ncn1[C@@H](C#N)[C@H](O)C[C@@H](C)CP(C)C
H 2.816 -1.210 0.358
C 1.204 1.397 -1.032
C -1.140 1.544 2.657
C 2.893 -1.123 -0.727
C 0.052 -4.740 0.191
H -1.787 -2.882 1.545
H 3.475 -1.972 -1.087
H -0.641 -4.863 -0.643
H 1.640 2.831 1.861
H 2.133 1.509 -0.463
H -1.922 -2.624 -0.205
S -2.704 1.333 0.296
H 1.947 2.398 -2.535
H 3.453 -0.220 -0.965
Br -2.370 0.850 3.868
C -3.751 2.773 0.632
C 0.777 3.803 -0.738
H -4.655 2.637 0.043
C 0.651 2.408 1.934
O 1.432 1.596 -2.410
H 1.642 -0.941 -2.446
H -0.110 -2.490 -1.809
H -0.381 -5.199 1.079
H 1.463 -3.247 -1.603
H -0.352 -0.035 -1.306
H 0.980 -5.262 -0.039
C -1.334 -2.389 0.685
H -1.379 -1.316 0.867
N 0.084 1.989 3.046
N 1.301 4.815 -0.934
H -0.708 2.378 -1.123
C 0.633 0.009 -0.830
C -1.345 1.697 1.306
C 0.205 2.466 -0.532
H -4.002 2.805 1.688
C 0.807 -2.465 -1.211
C 1.513 -1.114 -1.376
H 0.487 -0.143 0.243
P 0.405 -2.969 0.530
H -3.253 3.690 0.328
N -0.160 2.274 0.855

## CSc1c(Br)ncn1[C@@H](C#N)[C@H](O)C[C@H](C)CP(C)C, C13H21BrN3OPS

Harmonic vibrations (cm^-1): 17, 25, 31, 37, 45, 73, 76, 90, 110, 117, 123, 142, 142, 155, 170, 172, 191, 212, 220, 228, 244, 266, 288, 289, 305, 317, 328, 343, 372, 396, 402, 421, 482, 507, 531, 570, 645, 678, 683, 689, 716, 728, 743, 795, 822, 831, 837, 862, 862, 892, 908, 935, 966, 975, 978, 982, 993, 1003, 1064, 1086, 1096, 1115, 1131, 1163, 1197, 1223, 1240, 1259, 1265, 1280, 1287, 1318, 1321, 1333, 1352, 1361, 1362, 1380, 1391, 1403, 1419, 1429, 1435, 1459, 1467, 1470, 1470, 1477, 1484, 1485, 1486, 1492, 1504, 1512, 1528, 2295, 3001, 3011, 3017, 3019, 3024, 3026, 3048, 3055, 3065, 3082, 3084, 3101, 3109, 3111, 3111, 3123, 3126, 3144, 3153, 3270, 3805
Zero-point energy: 8.957 eV
Entropy at 298.15 K (vibrations below 60 cm^-1 counted as 60): 698.3 J/(mol K)
Rotational constants (GHz): 0.558, 0.095, 0.088

41
CSc1c(Br)ncn1[C@@H](C#N)[C@H](O)C[C@H](C)CP(C)C
H -0.768 2.613 -2.145
H -0.385 -0.442 -2.737
H -0.685 1.174 -0.166
S -2.492 -2.755 0.893
N 1.049 0.949 2.966
H -1.162 -3.422 -1.025
C -0.107 0.881 -1.049
H -2.908 -3.660 -1.247
C 0.914 4.821 -2.124
H 1.819 0.013 -1.466
H 1.390 4.611 -3.081
C 0.181 2.156 -1.847
N 0.370 -3.959 3.366
C -1.126 -3.070 1.910
H -0.151 4.994 -2.288
H -0.974 4.033 -0.005
C 1.197 0.226 -0.592
N -0.063 -2.188 2.097
H 0.385 4.815 0.827
C 0.110 -0.932 1.399
O 2.317 -1.552 0.609
H 2.853 -0.799 0.875
C -0.958 -0.073 -1.884
C 1.058 -1.071 0.189
C 0.608 0.106 2.310
H -1.841 0.437 -2.267
H 0.036 3.125 1.147
H 0.713 1.891 -2.766
C 0.042 3.888 0.369
C -0.809 -4.137 2.716
P 1.208 3.423 -0.971
H -1.983 -4.807 -0.253
H -1.303 -0.932 -1.307
H 1.761 0.934 0.024
H 1.701 -2.299 3.290
C 0.792 -2.776 2.971
H 0.633 -1.860 -0.432
H -0.877 -0.635 1.045
Br -1.830 -5.680 2.919
H 1.362 5.727 -1.718
C -2.078 -3.767 -0.552